## Geometry (calculated, gas phase, Å, at the energy minimum)

26
C14H9NO2
C -0.55 -3.39 1.06
C -0.36 -1.08 1.59
H -0.75 -2.63 3.04
H 1.09 6.75 -2.11
N -0.78 -4.78 1.50
C -0.32 -3.14 -0.28
H 1.62 0.11 -1.63
H -0.98 3.78 0.42
C -0.11 -1.83 -0.68
C -0.13 -0.78 0.24
C 0.53 3.26 -1.01
H -1.36 1.45 1.14
O -0.97 -4.97 2.69
C -0.41 2.97 -0.02
H -0.32 -3.96 -0.99
H 1.99 2.43 -2.36
C -0.58 -2.38 2.01
C 0.10 0.61 -0.19
C 1.04 0.91 -1.19
C -0.62 1.66 0.38
H 0.05 -1.62 -1.73
C 1.25 2.21 -1.59
C 0.75 4.61 -1.44
H -0.36 -0.28 2.32
C 0.93 5.75 -1.79
O -0.76 -5.65 0.64
SMILES: C#Cc1ccc(-c2ccc([N+](=O)[O-])cc2)cc1

18
C8H7BO2
H -0.19 2.56 0.59
H -1.88 -1.27 1.44
O 1.58 -2.53 -1.82
C -2.07 1.32 2.01
B 1.68 -1.18 -1.66
H -0.27 -2.32 -0.13
C -0.20 1.50 0.43
C 0.69 -0.48 -0.67
O 2.64 -0.52 -2.37
H 1.40 1.54 -0.96
H -3.55 2.30 3.43
C -2.86 1.84 2.77
C -1.15 -0.67 0.91
H 2.23 -2.86 -2.45
H 2.66 0.42 -2.21
C 0.69 0.90 -0.44
C -0.25 -1.25 0.03
C -1.14 0.71 1.11
SMILES: C#Cc1ccc(B(O)O)cc1

21
C10H10O
H 0.07 -2.80 -1.10
C 0.35 -1.79 -1.41
H -1.67 0.02 -1.66
C -1.51 2.00 2.48
H -2.23 3.50 4.02
C -1.66 0.97 0.25
H 2.03 0.25 -1.51
H 1.84 -0.49 -3.12
C -1.20 0.06 -0.69
O 1.76 -1.82 -1.53
H 3.34 -0.75 -2.19
H 0.49 0.26 2.77
C 2.26 -0.64 -2.12
C 0.02 0.20 1.80
C -1.90 2.80 3.30
H -0.11 -1.59 -2.38
H -2.48 1.64 0.02
C 0.47 -0.71 0.86
C -0.14 -0.79 -0.40
H 1.30 -1.36 1.08
C -1.05 1.05 1.51
SMILES: C#Cc1ccc(COC)cc1

30
C16H13N
N -0.07 5.37 -4.96
H 2.11 -2.37 3.36
H -2.02 -1.49 1.69
C -0.06 4.51 -4.18
H 2.18 0.07 -0.37
C 0.01 1.40 -1.31
H -1.56 4.34 -1.99
H -2.08 0.29 0.02
C -1.09 -1.15 1.25
C 1.23 -2.99 3.44
C 0.86 1.37 -2.42
H 1.50 2.35 -4.22
H -1.90 -3.06 3.25
C -0.89 3.51 -2.11
C 1.29 -1.28 1.02
C 0.04 0.33 -0.30
C 0.15 -2.80 2.67
H 2.23 -1.73 1.28
C 1.25 -0.27 0.08
H -1.41 -4.05 1.89
C -0.87 2.49 -1.17
C 0.12 -1.73 1.64
C 0.84 2.38 -3.36
H -1.51 2.54 -0.30
C -1.13 -0.13 0.31
H -0.88 -4.46 3.53
C -1.08 -3.64 2.84
C -0.04 3.46 -3.21
H 1.53 0.53 -2.55
H 1.25 -3.79 4.17
SMILES: C=C(C)c1ccc(-c2ccc(C#N)cc2)cc1